Enthalpies of isomers, computed (isolated molecules, 298.15 K)

**C9H15NS (±0.9 kJ/mol)**

| isomer | ΔH relative to the lowest isomer listed (kJ/mol) |
| --- | --- |
| C1CS[C@]23CNC[C@H]2C[C@@H]3C1 | 0 |
| C1CS[C@]23CNC[C@H]2C[C@H]3C1 | 28 |
| C1CS[C@]23CNC[C@@H]2C[C@@H]3C1 | 96 |
| C1CS[C@]23CNC[C@@H]2C[C@H]3C1 | 241 |

**C11H8O2 (±2 kJ/mol)**

| isomer | ΔH relative to the lowest isomer listed (kJ/mol) |
| --- | --- |
| O=c1ccoc(-c2ccccc2)c1 | 0 |
| O=C(c1ccccc1)c1ccoc1 | 9 |
| C#Cc1cccc(/C=C/C(=O)O)c1 | 79 |
| C#CCC(=O)c1cccc(C=O)c1 | 133 |
| C#Cc1cccc(C(=O)CC=O)c1 | 136 |
| C(#Cc1ccco1)Cc1ccco1 | 233 |

**C13H11NO2 (±1.1 kJ/mol)**

| isomer | ΔH relative to the lowest isomer listed (kJ/mol) |
| --- | --- |
| COC(=O)/C=C/C=C/c1ccc(C#N)cc1 | 0 |
| COC(=O)/C=C\C=C\c1ccc(C#N)cc1 | 3 |
| COC(=O)/C=C/C=C\c1ccc(C#N)cc1 | 11 |
| COC(=O)/C=C\C=C/c1ccc(C#N)cc1 | 17 |

**C16H32N6O2 (±1.4 kJ/mol)**

| isomer | ΔH relative to the lowest isomer listed (kJ/mol) |
| --- | --- |
| CC(C)[C@H]1CN([C@H](N)NC(=O)C2CNCNC2)C[C@H]2[C@@H]1C[C@@]2(N)O | 0 |
| CC(C)[C@H]1CN([C@H](N)NC(=O)C2CNCNC2)C[C@@H]2[C@@H]1C[C@@]2(N)O | 19 |
| CC(C)[C@H]1CN([C@@H](N)NC(=O)C2CNCNC2)C[C@H]2[C@H]1C[C@]2(N)O | 28 |
| CC(C)[C@H]1CN([C@H](N)NC(=O)C2CNCNC2)C[C@H]2[C@H]1C[C@@]2(N)O | 43 |

**C8H9ClN4O4S (±1.2 kJ/mol)**

| isomer | ΔH relative to the lowest isomer listed (kJ/mol) |
| --- | --- |
| O=S(=O)(Nc1ccncn1)[C@]1(Cl)OC[C@H]1/C=N\O | 0 |
| O=S(=O)(Nc1ccncn1)[C@]1(Cl)OC[C@H]1/C=N/O | 1 |
| O=S(=O)(Nc1ccncn1)[C@]1(Cl)OC[C@@H]1/C=N\O | 2 |
| O=S(=O)(Nc1ccncn1)[C@]1(Cl)OC[C@@H]1/C=N/O | 3 |

**C10H15NSi (±2 kJ/mol)**

| isomer | ΔH relative to the lowest isomer listed (kJ/mol) |
| --- | --- |
| C[Si](C)(C)[C@@H]1C=C[C@H](C#N)C=C1 | 0 |
| [SiH3][C@H]1CC[C@@H](c2ccncc2)C1 | 38 |
| C[Si](C)(C)/C=C/C=C/C=C\C#N | 48 |
| Nc1ccc([C@H]2CC[C@@H]2[SiH3])cc1 | 85 |
| CN(/C=C/[SiH3])Cc1ccccc1 | 98 |

**C9H9NO2 (±2 kJ/mol)**

| isomer | ΔH relative to the lowest isomer listed (kJ/mol) |
| --- | --- |
| OCc1cccc2cc(O)[nH]c12 | 0 |
| OCc1cc2cccc(O)c2[nH]1 | 1 |
| COc1cc2cccc(O)c2[nH]1 | 33 |

**C16H18N2O4 (±1.3 kJ/mol)**

| isomer | ΔH relative to the lowest isomer listed (kJ/mol) |
| --- | --- |
| C#C[C@H]1CCN[C@@H](C(N)=O)[C@@](O)(OC(=O)c2ccccc2)C1 | 0 |
| C#C[C@H]1CCN[C@H](C(N)=O)[C@](O)(OC(=O)c2ccccc2)C1 | 13 |
| C#C[C@H]1CCN[C@H](C(N)=O)[C@@](O)(OC(=O)c2ccccc2)C1 | 21 |
| C#C[C@H]1CCN[C@@H](C(N)=O)[C@](O)(OC(=O)c2ccccc2)C1 | 24 |